**Computed bond dissociation enthalpies (isolated molecules, 298.15 K, some bonds left out, ±1.9 kJ/mol)**

CSC1CCC(Br)C1

bond	radicals formed	bond dissociation enthalpy (kJ/mol)
C-Br	CSC1C[CH]CC1 + [Br]	290.6
C-S	C[S] + BrC1C[CH]CC1	294.3
C-S	[CH3] + [S]C1CCC(Br)C1	311.5
C-H	CS[C]1CCC(Br)C1 + [H]	380.2
C-H	CSC1[CH]C(Br)CC1 + [H]	391.1
C-H	[CH2]SC1CCC(Br)C1 + [H]	392.8
C-H	CSC1C[CH]C(Br)C1 + [H]	394.1
C-H	CSC1CC[C](Br)C1 + [H]	403.5
C-H	CSC1[CH]CC(Br)C1 + [H]	406.0

O=C(O)c1cnco1

bond	radicals formed	bond dissociation enthalpy (kJ/mol)
C-O	O=[C]c1cnco1 + [OH]	455.3
O-H	[O]C(=O)c1cnco1 + [H]	465.8
C-C	O=[C]O + [c]1cnco1	472.6
C-H	O=C(O)c1cn[c]o1 + [H]	500.3
C-H	O=C(O)c1[c]nco1 + [H]	501.6

CC(CS)OO

bond	radicals formed	bond dissociation enthalpy (kJ/mol)
O-O	CC([O])CS + [OH]	187.2
C-O	C[CH]CS + [O]O	293.6
C-S	[CH2]C(C)OO + [SH]	316.7
O-H	CC(CS)O[O] + [H]	357.3
S-H	CC(C[S])OO + [H]	362.2
C-H	CC([CH]S)OO + [H]	392.3
C-H	[CH2]C(CS)OO + [H]	429.7

C=CCOC=CC#N

bond	radicals formed	bond dissociation enthalpy (kJ/mol)
C-O	[CH2]C=C + N#CC=C[O]	210.8
C-H	C=C[CH]OC=CC#N + [H]	349.7
C-C	[CH]=C + [CH2]OC=CC#N	417.0
C-O	C=CC[O] + [CH]=CC#N	440.0
C-H	C=CCOC=[C]C#N + [H]	454.4
C-H	C=[C]COC=CC#N + [H]	458.3
C-H	C=CCO[C]=CC#N + [H]	465.5
C-H	[CH]=CCOC=CC#N + [H]	470.1
C-C	[CH]=COCC=C + [C]#N	563.7

CCC(=O)C1CS1

bond	radicals formed	bond dissociation enthalpy (kJ/mol)
C-C	[CH3] + [CH2]C(=O)C1CS1	351.0
C-C	[CH2]C + O=[C]C1CS1	355.1
C-C	CC[C]=O + [CH]1CS1	357.7
C-H	C[CH]C(=O)C1CS1 + [H]	379.2
C-H	CCC(=O)[C]1CS1 + [H]	396.0
C-H	CCC(=O)C1[CH]S1 + [H]	421.8
C-H	[CH2]CC(=O)C1CS1 + [H]	425.7

C=CCC(C)CC(C)C

bond	radicals formed	bond dissociation enthalpy (kJ/mol)
C-C	[CH2]C=C + C[CH]CC(C)C	304.8
C-H	C=C[CH]C(C)CC(C)C + [H]	355.2
C-C	[CH2]C(C)CC=C + C[CH]C	364.6
C-C	C=CC[CH]C + [CH2]C(C)C	367.1
C-C	C=CCC(C)C[CH]C + [CH3]	367.6
C-C	C=CC[CH]CC(C)C + [CH3]	368.6
C-H	C=CCC(C)C[C](C)C + [H]	403.5
C-H	C=CC[C](C)CC(C)C + [H]	404.2
C-H	C=CCC(C)[CH]C(C)C + [H]	415.4
C-C	[CH]=C + [CH2]C(C)CC(C)C	421.2
C-H	[CH2]C(C)CC(C)CC=C + [H]	425.7
C-H	[CH2]C(CC=C)CC(C)C + [H]	426.1
C-H	C=[C]CC(C)CC(C)C + [H]	449.9
C-H	[CH]=CCC(C)CC(C)C + [H]	465.1